Conformers (computed, isolated molecules, atoms numbered as in the SMILES, hydrogens last, ±0.1 kcal/mol)

C=C[C@H](S/C=C\CC#N)c1cccs1:

conformer: shape | ΔE (kcal/mol)
1: C1-C2-C3-S4 126°; C2-C3-S4-C5 174°; C3-S4-C5-C6 125°; C5-C6-C7-C8 -129°; C2-C3-C10-C11 -103° | 0.00
2: C1-C2-C3-S4 -113°; C2-C3-S4-C5 61°; C3-S4-C5-C6 150°; C5-C6-C7-C8 -142°; C2-C3-C10-C11 -118° | 0.42
3: C1-C2-C3-S4 -115°; C2-C3-S4-C5 60°; C3-S4-C5-C6 -159°; C5-C6-C7-C8 145°; C2-C3-C10-C11 -124° | 0.91
4: C1-C2-C3-S4 126°; C2-C3-S4-C5 -58°; C3-S4-C5-C6 -137°; C5-C6-C7-C8 139°; C2-C3-C10-C11 63° | 1.19
5: C1-C2-C3-S4 -111°; C2-C3-S4-C5 -59°; C3-S4-C5-C6 -99°; C5-C6-C7-C8 142°; C2-C3-C10-C11 33° | 1.28

O=C(/C=C/Cc1ccccc1)CO:

1: O1-C2-C3-C4 0°; C3-C4-C5-C6 0°; C4-C5-C6-C7 -88°; O1-C2-C12-O13 0°; C2-C12-O13-H25 0°; hydrogen bond O13-H···O1 2.01 Å | 0.00
2: O1-C2-C3-C4 -180°; C3-C4-C5-C6 0°; C4-C5-C6-C7 -89°; O1-C2-C12-O13 0°; C2-C12-O13-H25 -1°; hydrogen bond O13-H···O1 1.98 Å | 0.52
3: O1-C2-C3-C4 180°; C3-C4-C5-C6 -120°; C4-C5-C6-C7 -98°; O1-C2-C12-O13 0°; C2-C12-O13-H25 0°; hydrogen bond O13-H···O1 1.98 Å | 0.66
4: O1-C2-C3-C4 2°; C3-C4-C5-C6 122°; C4-C5-C6-C7 -57°; O1-C2-C12-O13 0°; C2-C12-O13-H25 0°; hydrogen bond O13-H···O1 2.02 Å | 0.82
5: O1-C2-C3-C4 -1°; C3-C4-C5-C6 -121°; C4-C5-C6-C7 76°; O1-C2-C12-O13 0°; C2-C12-O13-H25 0°; hydrogen bond O13-H···O1 2.01 Å | 0.82

O=C(/C=C\Cc1ccccc1)CO:

1: O1-C2-C3-C4 15°; C3-C4-C5-C6 -106°; C4-C5-C6-C7 -98°; O1-C2-C12-O13 -1°; C2-C12-O13-H25 1°; hydrogen bond O13-H···O1 2.00 Å | 0.00
2: O1-C2-C3-C4 12°; C3-C4-C5-C6 -105°; C4-C5-C6-C7 87°; O1-C2-C12-O13 0°; C2-C12-O13-H25 -1°; hydrogen bond O13-H···O1 2.01 Å | 0.01
3: O1-C2-C3-C4 -17°; C3-C4-C5-C6 107°; C4-C5-C6-C7 -74°; O1-C2-C12-O13 1°; C2-C12-O13-H25 -1°; hydrogen bond O13-H···O1 2.01 Å | 0.05

COc1ccc(CN(C)C(=O)CCCO)cc1:

1: C1-O2-C3-C4 0°; C5-C6-C7-N8 -101°; C6-C7-N8-C9 74°; C7-N8-C10-O11 -3°; N8-C10-C12-C13 -88°; hydrogen bond O15-H···O11 2.03 Å | 0.00
2: C1-O2-C3-C4 1°; C5-C6-C7-N8 -71°; C6-C7-N8-C9 -70°; C7-N8-C10-O11 5°; N8-C10-C12-C13 179°; hydrogen bond O15-H···O11 1.82 Å | 1.18
3: C1-O2-C3-C4 0°; C5-C6-C7-N8 140°; C6-C7-N8-C9 -74°; C7-N8-C10-O11 173°; N8-C10-C12-C13 91°; hydrogen bond O15-H···O11 1.97 Å | 1.56
4: C1-O2-C3-C4 1°; C5-C6-C7-N8 -75°; C6-C7-N8-C9 -70°; C7-N8-C10-O11 6°; N8-C10-C12-C13 -173° | 2.35
5: C1-O2-C3-C4 1°; C5-C6-C7-N8 117°; C6-C7-N8-C9 -75°; C7-N8-C10-O11 -1°; N8-C10-C12-C13 -168° | 2.38

CONC(=O)NC#N:

1: C1-O2-N3-C4 -128°; O2-N3-C4-O5 -161°; N3-C4-N6-C7 179° | 0.00
2: C1-O2-N3-C4 -134°; O2-N3-C4-O5 -148°; N3-C4-N6-C7 18° | 0.85
3: C1-O2-N3-C4 -95°; O2-N3-C4-O5 21°; N3-C4-N6-C7 7° | 1.23
4: C1-O2-N3-C4 -94°; O2-N3-C4-O5 17°; N3-C4-N6-C7 -174° | 4.43

13
CONC(=O)NC#N conformer 1, 0.00 kcal/mol
C -0.35 1.83 1.12
O 0.50 0.71 0.91
N 0.80 0.62 -0.46
C 0.56 -0.63 -1.03
O 1.06 -0.97 -2.07
N -0.34 -1.39 -0.30
C -0.69 -2.62 -0.71
N -1.02 -3.68 -1.04
H 0.15 2.75 0.83
H -1.28 1.72 0.55
H -0.56 1.84 2.19
H 1.74 0.93 -0.64
H -0.56 -1.10 0.64

13
CONC(=O)NC#N conformer 2, 0.85 kcal/mol
C -1.30 -0.56 1.28
O -1.09 0.20 0.10
N -0.43 -0.58 -0.86
C 0.63 0.03 -1.50
O 0.93 -0.22 -2.64
N 1.38 0.92 -0.73
C 1.41 0.99 0.61
N 1.47 1.07 1.76
H -1.93 -1.42 1.07
H -1.80 0.12 1.97
H -0.35 -0.88 1.70
H -1.09 -0.94 -1.54
H 2.18 1.28 -1.23

13
CONC(=O)NC#N conformer 3, 1.23 kcal/mol
C -2.15 -0.84 0.28
O -0.95 -0.72 1.05
N -0.10 0.19 0.43
C 0.83 -0.39 -0.40
O 0.75 -1.47 -0.90
N 1.90 0.48 -0.71
C 2.08 1.68 -0.16
N 2.19 2.71 0.36
H -2.76 -1.54 0.83
H -1.92 -1.23 -0.71
H -2.65 0.13 0.21
H 0.21 0.89 1.09
H 2.57 0.12 -1.37

13
CONC(=O)NC#N conformer 4, 4.43 kcal/mol
C 2.02 -0.31 -1.23
O 0.77 -1.00 -1.21
N -0.23 -0.13 -0.81
C -0.48 -0.18 0.56
O 0.24 -0.65 1.39
N -1.69 0.48 0.86
C -2.06 0.65 2.14
N -2.42 0.81 3.23
H 2.74 -1.04 -1.58
H 2.28 0.02 -0.23
H 1.97 0.54 -1.91
H -1.04 -0.29 -1.39
H -2.11 1.09 0.18

C#CN1CCN(S(C)(=O)=O)CC1:

conformer: shape; ΔE (kcal/mol)
1: C5-N6-S7-C8 -70°; 0.00
2: C5-N6-S7-C8 86°; 1.58
3: C5-N6-S7-C8 -92°; 1.63
4: C5-N6-S7-C8 73°; 6.62
5: C5-N6-S7-C8 -75°; 6.84